## Conformers of O=S(=O)(N[C@H]1CC[C@H]2CCCC[C@H]2NC1)c1cccs1, computed (gas phase, atoms numbered as in the SMILES, hydrogens last, ±0.1 kcal/mol)

conformer,shape,relative energy (kcal/mol)
1,O1-S2-N4-C5 -52°; S2-N4-C5-C6 133°; O1-S2-C16-C17 -162°,0.00
2,O1-S2-N4-C5 20°; S2-N4-C5-C6 -76°; O1-S2-C16-C17 -180°; C7 on C8 equatorial; N14 on C13 axial; hydrogen bond N14-H···O1 2.19 Å,0.85
3,O1-S2-N4-C5 -154°; S2-N4-C5-C6 -61°; O1-S2-C16-C17 -59°; C7 on C8 equatorial; N14 on C13 axial; hydrogen bond N14-H···O3 2.19 Å,0.85
4,O1-S2-N4-C5 35°; S2-N4-C5-C6 150°; O1-S2-C16-C17 12°; C7 on C8 equatorial; N14 on C13 axial,1.61
5,O1-S2-N4-C5 -175°; S2-N4-C5-C6 98°; O1-S2-C16-C17 -154°; C7 on C8 equatorial; N14 on C13 axial,1.82